**Calculated conformers (gas phase, atoms numbered as in the SMILES, hydrogens last, from a machine-learned potential, ±0.1 kcal/mol)**

C[S@](=O)[C@@](N)(O)CC1CCC1:

conformer	shape	ΔE (kcal/mol)
1	C1-S2-C4-N5 -49°; S2-C4-N5-H15 85°; S2-C4-O6-H17 33°; S2-C4-C7-C8 -173°; C4-C7-C8-C9 -79°; hydrogen bond O6-H···O3 1.97 Å	0.00
2	C1-S2-C4-N5 -51°; S2-C4-N5-H15 -158°; S2-C4-O6-H17 37°; S2-C4-C7-C8 67°; C4-C7-C8-C9 -79°; hydrogen bond O6-H···O3 2.01 Å	0.60
3	C1-S2-C4-N5 54°; S2-C4-N5-H15 169°; S2-C4-O6-H17 -52°; S2-C4-C7-C8 -57°; C4-C7-C8-C9 81°	1.77
4	C1-S2-C4-N5 50°; S2-C4-N5-H15 52°; S2-C4-O6-H17 -51°; S2-C4-C7-C8 -179°; C4-C7-C8-C9 173°; hydrogen bond O6-H···O3 2.27 Å	1.98
5	C1-S2-C4-N5 56°; S2-C4-N5-H15 51°; S2-C4-O6-H17 -53°; S2-C4-C7-C8 -56°; C4-C7-C8-C9 -177°	2.07

C[S@](=O)[C@](N)(O)CCF:

conformer	shape	ΔE (kcal/mol)
1	C1-S2-C4-N5 -172°; S2-C4-N5-H13 -68°; S2-C4-O6-H15 31°; S2-C4-C7-C8 -67°; C4-C7-C8-F9 64°; hydrogen bond O6-H···O3 1.87 Å	0.00
2	C1-S2-C4-N5 67°; S2-C4-N5-H13 32°; S2-C4-O6-H15 96°; S2-C4-C7-C8 176°; C4-C7-C8-F9 65°; hydrogen bond N5-H···O3 2.17 Å	0.77
3	C1-S2-C4-N5 -176°; S2-C4-N5-H13 -168°; S2-C4-O6-H15 42°; S2-C4-C7-C8 -174°; C4-C7-C8-F9 -177°; hydrogen bond O6-H···O3 2.10 Å	0.97
4	C1-S2-C4-N5 -178°; S2-C4-N5-H13 -168°; S2-C4-O6-H15 45°; S2-C4-C7-C8 -149°; C4-C7-C8-F9 -55°; hydrogen bond O6-H···O3 2.17 Å	1.32
5	C1-S2-C4-N5 -176°; S2-C4-N5-H13 -56°; S2-C4-O6-H15 42°; S2-C4-C7-C8 100°; C4-C7-C8-F9 -176°; hydrogen bond O6-H···O3 2.11 Å	2.26

C[S@](=O)[C@@](N)(O)CCO:

conformer	shape	ΔE (kcal/mol)
1	C1-S2-C4-N5 -50°; S2-C4-N5-H13 -154°; S2-C4-O6-H15 34°; S2-C4-C7-C8 -65°; C4-C7-C8-O9 77°; hydrogen bond O6-H···O3 2.01 Å; hydrogen bond O9-H···O3 1.92 Å	0.00
2	C1-S2-C4-N5 173°; S2-C4-N5-H13 -44°; S2-C4-O6-H15 -78°; S2-C4-C7-C8 62°; C4-C7-C8-O9 -76°; hydrogen bond O9-H···O3 1.81 Å	1.23
3	C1-S2-C4-N5 175°; S2-C4-N5-H13 -53°; S2-C4-O6-H15 161°; S2-C4-C7-C8 174°; C4-C7-C8-O9 63°; hydrogen bond O6-H···O9 1.91 Å	2.48
4	C1-S2-C4-N5 34°; S2-C4-N5-H13 53°; S2-C4-O6-H15 -41°; S2-C4-C7-C8 58°; C4-C7-C8-O9 60°; hydrogen bond O6-H···O3 2.01 Å; hydrogen bond O9-H···N5 1.99 Å	2.76
5	C1-S2-C4-N5 50°; S2-C4-N5-H13 60°; S2-C4-O6-H15 -51°; S2-C4-C7-C8 -161°; C4-C7-C8-O9 -65°; hydrogen bond N5-H···O9 2.17 Å; hydrogen bond O6-H···O3 2.29 Å	2.77

C[S@](=O)[C@](N)(O)CF:

conformer	shape	ΔE (kcal/mol)
1	C1-S2-C4-N5 -178°; S2-C4-N5-H12 -49°; S2-C4-O6-H14 43°; S2-C4-C7-F8 70°; hydrogen bond O6-H···O3 2.16 Å	0.00
2	C1-S2-C4-N5 69°; S2-C4-N5-H12 33°; S2-C4-O6-H14 97°; S2-C4-C7-F8 -165°; hydrogen bond N5-H···O3 2.18 Å	0.69
3	C1-S2-C4-N5 -83°; S2-C4-N5-H12 -45°; S2-C4-O6-H14 -38°; S2-C4-C7-F8 -80°; hydrogen bond O6-H···O3 2.09 Å	1.09
4	C1-S2-C4-N5 156°; S2-C4-N5-H12 -165°; S2-C4-O6-H14 -86°; S2-C4-C7-F8 77°; hydrogen bond N5-H···O3 2.17 Å	1.55
5	C1-S2-C4-N5 69°; S2-C4-N5-H12 154°; S2-C4-O6-H14 92°; S2-C4-C7-F8 65°; hydrogen bond N5-H···O3 2.14 Å	2.12